Proton affinities of N#CCOC(=O)CS, computed (gas phase, 298.15 K, ±0.02 eV):

| ion formed | atom | proton affinity (eV) |
| --- | --- | --- |
| N#CCOC(=[OH+])CS | O | 8.222 |
| [NH+]#CCOC(=O)CS | N | 8.081 |
| N#CC[OH+]C(=O)CS | O | 7.319 |